**Computed reaction thermochemistry (gas phase, 298.15 K, machine-learned potential, ±3 kJ/mol)**

reaction                                                reaction enthalpy (kJ/mol)  Gibbs energy of reaction (kJ/mol)  log10 K
CN(C)C(=O)CC(=O)O + CO -> COC(=O)CC(=O)N(C)C + O        -12                         -6                                 1.0
CN(C)C(=O)CC(=O)O + ClCl -> CN(C)C(=O)C(Cl)C(=O)O + Cl  -93                         -90                                15.7
CN(C)C(=O)CC(=O)O + C -> CCC(=O)O + CN(C)C=O            24                          14                                 -2.4
CN(C)C(=O)CC(=O)O + ClCl -> CN(CCl)C(=O)CC(=O)O + Cl    -122                        -118                               20.6
CN(C)C(=O)CC(=O)O + CN -> CNC(=O)CC(=O)N(C)C + O        -32                         -31                                5.4
CN(C)C(=O)CC(=O)O + C -> CCC(=O)N(C)C + O=CO            42                          32                                 -5.6
CN(C)C(=O)CC(=O)O + O -> CNC + O=C(O)CC(=O)O            40                          37                                 -6.4
CN(C)C(=O)CC(=O)O -> CC(=O)N(C)C + O=C=O                -28                         -74                                13.0